Bond strengths (computed, gas phase, 298.15 K, some bonds left out, machine-learned potential, ±2 kJ/mol):

**O=C(O)C1COCN1**

bond,radicals formed,bond dissociation enthalpy (kJ/mol)
C-O,O=[C]C1COCN1 + [OH],462.8
C-C,O=[C]O + [CH]1COCN1,369.6
O-H,[O]C(=O)C1COCN1 + [H],465.4
C-H,O=C(O)[C]1COCN1 + [H],347.0
C-H,O=C(O)C1[CH]OCN1 + [H],395.2
C-H,O=C(O)C1CO[CH]N1 + [H],396.1
N-H,O=C(O)C1COC[N]1 + [H],399.4

**O=C(O)C1CSCO1**

bond,radicals formed,bond dissociation enthalpy (kJ/mol)
C-O,O=[C]C1CSCO1 + [OH],455.2
C-C,O=[C]O + [CH]1CSCO1,358.7
O-H,[O]C(=O)C1CSCO1 + [H],462.5
C-H,O=C(O)[C]1CSCO1 + [H],357.8
C-H,O=C(O)C1[CH]SCO1 + [H],383.9
C-H,O=C(O)C1CS[CH]O1 + [H],383.1

**O=C(O)C1NCCCO1**

bond,radicals formed,bond dissociation enthalpy (kJ/mol)
C-O,O=[C]C1NCCCO1 + [OH],458.2
C-C,O=[C]O + [CH]1NCCCO1,354.4
O-H,[O]C(=O)C1NCCCO1 + [H],460.1
N-H,O=C(O)C1[N]CCCO1 + [H],416.0
C-H,O=C(O)C1N[CH]CCO1 + [H],395.1
C-H,O=C(O)C1NC[CH]CO1 + [H],425.1
C-H,O=C(O)C1NCC[CH]O1 + [H],405.7

**O=C(O)C1NCCS1**

bond,radicals formed,bond dissociation enthalpy (kJ/mol)
C-O,O=[C]C1NCCS1 + [OH],458.5
C-C,O=[C]O + [CH]1NCCS1,349.0
O-H,[O]C(=O)C1NCCS1 + [H],444.9
C-H,O=C(O)[C]1NCCS1 + [H],327.2
N-H,O=C(O)C1[N]CCS1 + [H],405.3
C-H,O=C(O)C1N[CH]CS1 + [H],396.7
C-H,O=C(O)C1NC[CH]S1 + [H],388.2

**O=C(O)Cc1ncsn1**

bond,radicals formed,bond dissociation enthalpy (kJ/mol)
C-O,O=[C]Cc1ncsn1 + [OH],456.9
C-C,O=[C]O + [CH2]c1ncsn1,340.9
C-C,[CH2]C(=O)O + [c]1ncsn1,424.5
O-H,[O]C(=O)Cc1ncsn1 + [H],460.8
C-H,O=C(O)[CH]c1ncsn1 + [H],368.9
C-H,O=C(O)Cc1n[c]sn1 + [H],472.2

**O=C(O)Cn1cncn1**

bond,radicals formed,bond dissociation enthalpy (kJ/mol)
C-O,O=[C]Cn1cncn1 + [OH],458.1
C-C,O=[C]O + [CH2]n1cncn1,350.2
C-N,[CH2]C(=O)O + C1=NC=N[N]1,370.8
O-H,[O]C(=O)Cn1cncn1 + [H],465.5
C-H,O=C(O)[CH]n1cncn1 + [H],362.9
C-H,O=C(O)Cn1[c]ncn1 + [H],495.5
C-H,O=C(O)Cn1cn[c]n1 + [H],496.7